## Geometry (computed, isolated molecules, Å, at the energy minimum)

24
C9H11FN2O
C 1.5521 0.0447 1.5587
H -0.3243 -0.4953 2.0880
O 2.3224 0.8111 1.0109
N 2.4736 -2.1652 1.3045
C -2.6914 0.4153 -2.0209
C 0.0182 0.7580 -1.4900
H 1.7279 -2.4294 0.6784
C 2.0780 -1.2109 2.2537
C -2.2684 0.7679 -0.7422
H 0.2744 2.1117 0.8759
H 1.0699 0.8962 -1.2750
H 2.8870 -2.9822 1.7254
H -2.9969 0.9135 0.0456
H -2.0844 -0.0378 -4.0280
H -1.2910 1.6162 1.5310
C -0.4029 0.4054 -2.7654
C -1.7587 0.2336 -3.0338
H 0.3253 0.2707 -3.5527
N 0.2129 0.1919 1.5902
H 2.9141 -0.9391 2.8917
C -0.4477 1.2986 0.9199
H -3.7452 0.2854 -2.2232
C -0.9152 0.9401 -0.4671
F 1.0701 -1.7002 3.1245

Structure: N[C@H](F)C(=O)NCc1ccccc1

27
C10H10N2O5
N -3.3125 -2.4962 0.5110
C 2.1858 0.9085 1.1536
H 2.8847 -0.6007 2.2876
C -0.9283 0.2792 1.2166
H -2.0493 -1.1335 2.4050
O 1.8586 0.9450 -2.5849
H 2.4532 2.2037 -0.4846
O -3.8348 -2.9844 -0.4804
N 2.6753 -0.3275 1.3448
C 1.8225 1.3385 -0.2708
H -2.5885 -1.4563 -1.8158
H 0.1690 2.3287 -1.2403
H 2.0210 0.2686 -3.2556
C -1.2299 0.0944 -1.1651
H 2.7254 -0.9802 0.5806
O 2.3597 -0.8105 -1.3077
O -3.5089 -2.8697 1.6579
H -0.4696 0.7670 2.0663
C -2.1118 -0.9622 -0.9843
C 2.0525 0.3530 -1.3929
H -1.0114 0.4407 -2.1667
C 0.3579 1.8387 -0.2876
C -1.8051 -0.7774 1.4167
C -0.6286 0.7238 -0.0740
H 0.2763 2.5768 0.5071
C -2.3802 -1.3802 0.3085
O 2.0172 1.7122 2.0552

Structure: NC(=O)[C@H](Cc1ccc([N+](=O)[O-])cc1)C(=O)O

39
C15H21NO2
H 4.8000 1.0142 1.4919
H 3.4047 2.8186 1.8766
H -1.7580 -0.3817 -2.6025
C -0.6875 1.1541 0.5663
H -3.2153 1.2365 0.6369
H 4.7147 0.5051 -0.7856
C 2.6262 0.1573 -1.0808
H 0.7401 2.0388 -0.7048
H 2.6989 -0.6300 -1.8325
C 1.5232 2.0139 1.3045
C -2.8189 -1.6167 -1.1953
C 3.8805 0.1018 -0.2076
H -3.4082 1.0754 -1.1231
O -1.0849 0.9765 1.6901
H -3.1416 -4.5444 0.1842
C -3.2384 -2.7005 1.2832
C -2.8554 0.7281 -0.2546
H -3.2464 -0.6758 2.0262
C -2.5949 -1.0781 -2.5787
H 1.4021 -0.6673 0.5171
C -2.9559 -0.7595 -0.0916
H -3.3970 -3.1734 2.2411
H 0.5581 -0.4208 -0.9989
C 1.3009 0.0170 -0.3297
H 2.6051 1.0981 -1.6362
C -3.1635 -1.3196 1.1614
C 0.7506 1.3693 0.1594
H -2.4000 -1.9060 -3.2529
H 3.3044 0.2050 1.8709
H 4.1288 -0.9419 -0.0038
C -3.0928 -3.4642 0.1359
C 3.0264 2.1722 1.0832
H 1.0799 2.9927 1.5009
H 1.3609 1.4207 2.2065
C 3.7859 0.8447 1.1271
O -1.4956 1.1330 -0.5154
H 3.2259 2.6956 0.1434
H -3.4770 -0.5422 -2.9338
N -2.8862 -2.9465 -1.0791

Structure: Cc1ncccc1COC(=O)C1CCCCCC1

16
C6H5F3O2
C 0.8801 -0.4591 -0.6707
F -0.6446 -1.3312 3.5897
H 1.3881 -1.0928 1.8785
O -0.5545 0.7998 -3.7254
C 0.4861 -0.5169 1.7184
H -0.8093 0.4539 0.3715
F -1.3801 0.5036 2.7311
H 1.7764 -1.0413 -0.4898
O -1.4265 1.1247 -1.6884
C -0.2769 -0.2057 2.9605
F 0.4773 0.4893 3.8241
C 0.6110 -0.1287 -1.9451
C -0.5598 0.6560 -2.3838
H 1.2792 -0.4467 -2.7313
H -1.3407 1.3165 -3.9428
C 0.0943 -0.1213 0.5035

Structure: O=C(O)/C=C\C=C\C(F)(F)F

14
C4H7FOSi
F 1.7551 0.9892 0.6585
H 0.7088 2.6940 0.4830
C -0.6103 -0.4301 -0.2413
H -0.7165 0.9199 1.4263
C -0.5837 0.9714 0.3442
Si 0.5688 -1.7863 0.2204
H -0.0252 -3.0510 -0.2571
H 0.9210 1.7368 -1.0076
C -1.5530 -0.7688 -1.0897
O -2.3804 -1.0968 -1.8379
H 0.7075 -1.8158 1.6878
C 0.7124 1.6902 0.0601
H -1.4024 1.5721 -0.0548
H 1.8978 -1.6248 -0.3918

Structure: O=C=C([SiH3])CCF